Conformers (calculated, gas phase, atoms numbered as in the SMILES, hydrogens last, ±0.4 kJ/mol)

C1CC[C@H]2CCCC[C@@H]3COC[C@H]3[C@H]2CC1

{"conformer": "1", "shape": "differs in other angles", "delta_e_kj_per_mol": 0.0}
{"conformer": "2", "shape": "differs in other angles", "delta_e_kj_per_mol": 3.8}
{"conformer": "3", "shape": "differs in other angles", "delta_e_kj_per_mol": 9.1}
{"conformer": "4", "shape": "differs in other angles", "delta_e_kj_per_mol": 21.6}
{"conformer": "5", "shape": "differs in other angles", "delta_e_kj_per_mol": 23.8}

C1CC[C@H]2CCCC[C@H]3NCN[C@H]3[C@H]2SC1

{"conformer": "1", "shape": "differs in other angles", "delta_e_kj_per_mol": 0.0}
{"conformer": "2", "shape": "differs in other angles", "delta_e_kj_per_mol": 9.9}
{"conformer": "3", "shape": "differs in other angles", "delta_e_kj_per_mol": 20.6}
{"conformer": "4", "shape": "differs in other angles", "delta_e_kj_per_mol": 21.6}